**Calculated conformers (gas phase, atoms numbered as in the SMILES, hydrogens last, ±0.4 kJ/mol)**

**COC(=O)[C@@](O)(C#N)C[Si](C)(C)C**

| conformer | shape | ΔE (kJ/mol) |
| --- | --- | --- |
| 1 | C1-O2-C3-O4 -1°; O2-C3-C5-O6 168°; C3-C5-O6-H17 24°; C3-C5-C9-Si10 68°; C5-C9-Si10-C11 -164°; hydrogen bond O6-H···O4 2.08 Å | 0.0 |
| 2 | C1-O2-C3-O4 -2°; O2-C3-C5-O6 179°; C3-C5-O6-H17 10°; C3-C5-C9-Si10 165°; C5-C9-Si10-C11 161°; hydrogen bond O6-H···O4 2.02 Å | 0.9 |

**COC(=O)[C@@](O)(C#N)Cc1ccco1**

| conformer | shape | ΔE (kJ/mol) |
| --- | --- | --- |
| 1 | C1-O2-C3-O4 3°; O2-C3-C5-O6 -176°; C3-C5-O6-H18 -3°; C3-C5-C9-C10 55°; C5-C9-C10-C11 94°; hydrogen bond O6-H···O4 2.01 Å | 0.0 |
| 2 | C1-O2-C3-O4 3°; O2-C3-C5-O6 -177°; C3-C5-O6-H18 -1°; C3-C5-C9-C10 57°; C5-C9-C10-C11 99°; hydrogen bond O6-H···O4 2.01 Å | 0.0 |
| 3 | C1-O2-C3-O4 4°; O2-C3-C5-O6 -160°; C3-C5-O6-H18 -16°; C3-C5-C9-C10 -59°; C5-C9-C10-C11 -86°; hydrogen bond O6-H···O4 2.05 Å | 5.1 |

**COC(=O)C[C@@](C)(O)C#N**

| conformer | shape | ΔE (kJ/mol) |
| --- | --- | --- |
| 1 | C1-O2-C3-O4 0°; O2-C3-C5-C6 -156°; C3-C5-C6-C7 -178°; C5-C6-O8-H19 53°; hydrogen bond O8-H···O4 1.96 Å | 0.0 |
| 2 | C1-O2-C3-O4 -2°; O2-C3-C5-C6 158°; C3-C5-C6-C7 -65°; C5-C6-O8-H19 -55°; hydrogen bond O8-H···O4 1.98 Å | 7.6 |
| 3 | C1-O2-C3-O4 3°; O2-C3-C5-C6 38°; C3-C5-C6-C7 172°; C5-C6-O8-H19 53° | 9.4 |
| 4 | C1-O2-C3-O4 -1°; O2-C3-C5-C6 166°; C3-C5-C6-C7 66°; C5-C6-O8-H19 -178° | 16.9 |
| 5 | C1-O2-C3-O4 -1°; O2-C3-C5-C6 -57°; C3-C5-C6-C7 -54°; C5-C6-O8-H19 -47° | 17.5 |

**COC(=O)CC(O)(C#N)C#N**

| conformer | shape | ΔE (kJ/mol) |
| --- | --- | --- |
| 1 | C1-O2-C3-O4 1°; O2-C3-C5-C6 -158°; C3-C5-C6-O7 -59°; C5-C6-O7-H17 53°; hydrogen bond O7-H···O4 1.92 Å | 0.0 |
| 2 | C1-O2-C3-O4 -3°; O2-C3-C5-C6 -37°; C3-C5-C6-O7 70°; C5-C6-O7-H17 -53° | 11.3 |
| 3 | C1-O2-C3-O4 0°; O2-C3-C5-C6 -180°; C3-C5-C6-O7 180°; C5-C6-O7-H17 179° | 12.9 |
| 4 | C1-O2-C3-O4 1°; O2-C3-C5-C6 -162°; C3-C5-C6-O7 63°; C5-C6-O7-H17 -173° | 17.2 |

**COC(=O)C[C@@](O)(C#N)CN**

| conformer | shape | ΔE (kJ/mol) |
| --- | --- | --- |
| 1 | C1-O2-C3-O4 0°; O2-C3-C5-C6 -154°; C3-C5-C6-O7 -57°; C5-C6-O7-H17 49°; C5-C6-C10-N11 60°; hydrogen bond O7-H···O4 1.92 Å | 0.0 |
| 2 | C1-O2-C3-O4 -2°; O2-C3-C5-C6 -115°; C3-C5-C6-O7 53°; C5-C6-O7-H17 -160°; C5-C6-C10-N11 172°; hydrogen bond O7-H···N11 2.10 Å | 4.3 |
| 3 | C1-O2-C3-O4 0°; O2-C3-C5-C6 138°; C3-C5-C6-O7 -172°; C5-C6-O7-H17 -160°; C5-C6-C10-N11 169°; hydrogen bond O7-H···N11 2.08 Å | 5.8 |
| 4 | C1-O2-C3-O4 1°; O2-C3-C5-C6 -155°; C3-C5-C6-O7 -59°; C5-C6-O7-H17 52°; C5-C6-C10-N11 -65°; hydrogen bond O7-H···O4 1.96 Å | 6.0 |
| 5 | C1-O2-C3-O4 -1°; O2-C3-C5-C6 158°; C3-C5-C6-O7 58°; C5-C6-O7-H17 -51°; C5-C6-C10-N11 -178°; hydrogen bond O7-H···O4 1.94 Å | 8.0 |

**COC(=O)C[C@@](O)(C#N)c1ccc(C)cc1**

| conformer | shape | ΔE (kJ/mol) |
| --- | --- | --- |
| 1 | C1-O2-C3-O4 0°; O2-C3-C5-C6 -151°; C3-C5-C6-O7 -59°; C5-C6-O7-H22 50°; C5-C6-C10-C11 99°; hydrogen bond O7-H···O4 1.92 Å | 0.0 |
| 2 | C1-O2-C3-O4 0°; O2-C3-C5-C6 140°; C3-C5-C6-O7 63°; C5-C6-O7-H22 -46°; C5-C6-C10-C11 116°; hydrogen bond O7-H···O4 1.92 Å | 6.3 |
| 3 | C1-O2-C3-O4 -1°; O2-C3-C5-C6 139°; C3-C5-C6-O7 62°; C5-C6-O7-H22 -45°; C5-C6-C10-C11 -63°; hydrogen bond O7-H···O4 1.91 Å | 6.3 |
| 4 | C1-O2-C3-O4 3°; O2-C3-C5-C6 40°; C3-C5-C6-O7 -70°; C5-C6-O7-H22 52°; C5-C6-C10-C11 99° | 9.8 |
| 5 | C1-O2-C3-O4 4°; O2-C3-C5-C6 37°; C3-C5-C6-O7 -69°; C5-C6-O7-H22 52°; C5-C6-C10-C11 97° | 9.9 |